Computed positions (Å), a relaxed molecule. Atoms in the order of the SMILES, hydrogens last

O=C(O)CCC(=O)NCCCl

Double bonds: O1=C2, C6=O7

atom x y z
O1 -0.731 -1.322 1.789
C2 0.439 -1.512 1.553
O3 1.376 -1.507 2.511
C4 1.028 -1.809 0.202
C5 0.021 -1.696 -0.940
C6 -0.213 -0.250 -1.331
O7 0.371 0.269 -2.271
N8 -1.086 0.431 -0.550
C9 -1.221 1.862 -0.689
C10 0.013 2.620 -0.240
Cl11 0.369 2.299 1.485
H12 0.923 -1.309 3.340
H13 1.430 -2.822 0.257
H14 1.884 -1.151 0.047
H15 -0.914 -2.175 -0.652
H16 0.418 -2.192 -1.820
H17 -1.382 -0.010 0.307
H18 -2.088 2.180 -0.114
H19 -1.390 2.098 -1.739
H20 0.883 2.307 -0.808
H21 -0.132 3.691 -0.340